**Computed bond dissociation enthalpy by substituent (gas phase, 298.15 K, ±2 kJ/mol)**

substituent	molecule	product	bond dissociation enthalpy (kJ/mol)
4-chlorophenyl	O=C(O)C(Cc1ccc(Cl)cc1)C(F)F	O=C(O)C([CH]c1ccc(Cl)cc1)C(F)F + [H]	374
4-cyanophenyl	N#Cc1ccc(CC(C(=O)O)C(F)F)cc1	N#Cc1ccc([CH]C(C(=O)O)C(F)F)cc1 + [H]	376
4-nitrophenyl	O=C(O)C(Cc1ccc([N+](=O)[O-])cc1)C(F)F	O=C(O)C([CH]c1ccc([N+](=O)[O-])cc1)C(F)F + [H]	377
acetyl	CC(=O)CC(C(=O)O)C(F)F	CC(=O)[CH]C(C(=O)O)C(F)F + [H]	400
methoxycarbonyl	COC(=O)CC(C(=O)O)C(F)F	COC(=O)[CH]C(C(=O)O)C(F)F + [H]	403
acetamido	CC(=O)NCC(C(=O)O)C(F)F	CC(=O)N[CH]C(C(=O)O)C(F)F + [H]	403
phenoxy	O=C(O)C(COc1ccccc1)C(F)F	O=C(O)C([CH]Oc1ccccc1)C(F)F + [H]	406
trimethylsilyl	C[Si](C)(C)CC(C(=O)O)C(F)F	C[Si](C)(C)[CH]C(C(=O)O)C(F)F + [H]	411
H	CC(C(=O)O)C(F)F	[CH2]C(C(=O)O)C(F)F + [H]	432

substituent	molecule	product	bond dissociation enthalpy (kJ/mol)
methyl	Cc1cccc(CCC(=O)O)c1	Cc1cccc([CH]CC(=O)O)c1 + [H]	370
aminomethyl	NCc1cccc(CCC(=O)O)c1	NCc1cccc([CH]CC(=O)O)c1 + [H]	370
chloro	O=C(O)CCc1cccc(Cl)c1	O=C(O)C[CH]c1cccc(Cl)c1 + [H]	370
bromo	O=C(O)CCc1cccc(Br)c1	O=C(O)C[CH]c1cccc(Br)c1 + [H]	371
vinyl	C=Cc1cccc(CCC(=O)O)c1	C=Cc1cccc([CH]CC(=O)O)c1 + [H]	371
amino	Nc1cccc(CCC(=O)O)c1	Nc1cccc([CH]CC(=O)O)c1 + [H]	371
ethynyl	C#Cc1cccc(CCC(=O)O)c1	C#Cc1cccc([CH]CC(=O)O)c1 + [H]	371
methylthio	CSc1cccc(CCC(=O)O)c1	CSc1cccc([CH]CC(=O)O)c1 + [H]	371
hydroxy	O=C(O)CCc1cccc(O)c1	O=C(O)C[CH]c1cccc(O)c1 + [H]	372
phenyl	O=C(O)CCc1cccc(-c2ccccc2)c1	O=C(O)C[CH]c1cccc(-c2ccccc2)c1 + [H]	372
methylsulfonyl	CS(=O)(=O)c1cccc(CCC(=O)O)c1	CS(=O)(=O)c1cccc([CH]CC(=O)O)c1 + [H]	372
carboxy	O=C(O)CCc1cccc(C(=O)O)c1	O=C(O)C[CH]c1cccc(C(=O)O)c1 + [H]	372
acetyl	CC(=O)c1cccc(CCC(=O)O)c1	CC(=O)c1cccc([CH]CC(=O)O)c1 + [H]	372
cyano	N#Cc1cccc(CCC(=O)O)c1	N#Cc1cccc([CH]CC(=O)O)c1 + [H]	372
isopropyl	CC(C)c1cccc(CCC(=O)O)c1	CC(C)c1cccc([CH]CC(=O)O)c1 + [H]	373
acetamido	CC(=O)Nc1cccc(CCC(=O)O)c1	CC(=O)Nc1cccc([CH]CC(=O)O)c1 + [H]	373
dimethylamino	CN(C)c1cccc(CCC(=O)O)c1	CN(C)c1cccc([CH]CC(=O)O)c1 + [H]	373
H	O=C(O)CCc1ccccc1	O=C(O)C[CH]c1ccccc1 + [H]	373
carbamoyl	NC(=O)c1cccc(CCC(=O)O)c1	NC(=O)c1cccc([CH]CC(=O)O)c1 + [H]	374
benzyl	O=C(O)CCc1cccc(Cc2ccccc2)c1	O=C(O)C[CH]c1cccc(Cc2ccccc2)c1 + [H]	378